**Electron affinities of radicals, calculated (isolated molecules, 298.15 K, from a machine-learned potential, ±2 kJ/mol)**

| radical | anion | electron affinity (kJ/mol) |
| --- | --- | --- |
| [O]CC(Br)Br | [O-]CC(Br)Br | 260 |
| [O]CC(Br)Cc1ccccc1 | [O-]CC(Br)Cc1ccccc1 | 251 |
| [O]CC(Br)c1ccco1 | [O-]CC(Br)c1ccco1 | 245 |
| [O]CCC(Br)CCc1ccccc1 | [O-]CCC(Br)CCc1ccccc1 | 240 |
| [O]CCC(Br)CF | [O-]CCC(Br)CF | 238 |
| [C]#CC(C#N)CCN | [C-]#CC(C#N)CCN | 347 |
| C#C[C](C#N)CCN | C#C[C-](C#N)CCN | 201 |
| [C]#CC(C#N)Cc1ccc(Cl)cc1 | [C-]#CC(C#N)Cc1ccc(Cl)cc1 | 360 |
| C#C[C](C#N)Cc1ccc(Cl)cc1 | C#C[C-](C#N)Cc1ccc(Cl)cc1 | 212 |